Computed electron affinities of radicals (isolated molecules, 298.15 K, from a machine-learned potential, ±0.5 kcal/mol):

{"radical": "CC(=O)C1CC[N]CC1", "anion": "CC(=O)C1CC[N-]CC1", "electron_affinity_kcal_per_mol": 24.8}
{"radical": "CC(=O)[C]1CCNCC1", "anion": "CC(=O)[C-]1CCNCC1", "electron_affinity_kcal_per_mol": 36.1}
{"radical": "[CH2]C(=O)NC1CCN(C(C)(C)C)CC1", "anion": "[CH2-]C(=O)NC1CCN(C(C)(C)C)CC1", "electron_affinity_kcal_per_mol": 36.2}
{"radical": "[CH2]C(=O)N1CCCCC1", "anion": "[CH2-]C(=O)N1CCCCC1", "electron_affinity_kcal_per_mol": 37.0}
{"radical": "[CH2]C(=O)N1CCC(C(C)C)CC1", "anion": "[CH2-]C(=O)N1CCC(C(C)C)CC1", "electron_affinity_kcal_per_mol": 37.2}
{"radical": "CC(=O)N1CC[C](C#N)CC1", "anion": "CC(=O)N1CC[C-](C#N)CC1", "electron_affinity_kcal_per_mol": 37.9}
{"radical": "[CH2]C(=O)N1CCC(CO)CC1", "anion": "[CH2-]C(=O)N1CCC(CO)CC1", "electron_affinity_kcal_per_mol": 39.9}
{"radical": "[CH2]C(=O)NC1CCN(Br)CC1", "anion": "[CH2-]C(=O)NC1CCN(Br)CC1", "electron_affinity_kcal_per_mol": 40.9}
{"radical": "[CH2]C(=O)NC1CCN(C(N)=O)CC1", "anion": "[CH2-]C(=O)NC1CCN(C(N)=O)CC1", "electron_affinity_kcal_per_mol": 41.3}
{"radical": "[CH2]C(=O)N1CCC(S)CC1", "anion": "[CH2-]C(=O)N1CCC(S)CC1", "electron_affinity_kcal_per_mol": 41.3}
{"radical": "[CH2]C(=O)N1CCC(C=O)CC1", "anion": "[CH2-]C(=O)N1CCC(C=O)CC1", "electron_affinity_kcal_per_mol": 41.3}
{"radical": "[CH2]C(=O)NC1CCN(C(F)(F)F)CC1", "anion": "[CH2-]C(=O)NC1CCN(C(F)(F)F)CC1", "electron_affinity_kcal_per_mol": 41.7}
{"radical": "[CH2]C(=O)N1CCC(Cl)CC1", "anion": "[CH2-]C(=O)N1CCC(Cl)CC1", "electron_affinity_kcal_per_mol": 42.6}
{"radical": "[CH2]C(=O)C1CCNCC1", "anion": "[CH2-]C(=O)C1CCNCC1", "electron_affinity_kcal_per_mol": 43.4}
{"radical": "CC(=O)N1CC[C](C=O)CC1", "anion": "CC(=O)N1CC[C-](C=O)CC1", "electron_affinity_kcal_per_mol": 45.1}
{"radical": "[CH2]C(=O)N1CCC(C#N)CC1", "anion": "[CH2-]C(=O)N1CCC(C#N)CC1", "electron_affinity_kcal_per_mol": 45.3}
{"radical": "CC(=O)N1CCC(C[O])CC1", "anion": "CC(=O)N1CCC(C[O-])CC1", "electron_affinity_kcal_per_mol": 52.0}
{"radical": "CC(=O)N1CCC([S])CC1", "anion": "CC(=O)N1CCC([S-])CC1", "electron_affinity_kcal_per_mol": 57.1}
{"radical": "CC(=O)[N]C1CCN(C(C)(C)C)CC1", "anion": "CC(=O)[N-]C1CCN(C(C)(C)C)CC1", "electron_affinity_kcal_per_mol": 62.8}
{"radical": "CC(=O)NC1CCN(C([NH])=O)CC1", "anion": "CC(=O)NC1CCN(C([NH-])=O)CC1", "electron_affinity_kcal_per_mol": 65.5}
{"radical": "CC(=O)[N]C1CCN(C(N)=O)CC1", "anion": "CC(=O)[N-]C1CCN(C(N)=O)CC1", "electron_affinity_kcal_per_mol": 69.2}
{"radical": "CC(=O)[N]C1CCN(Br)CC1", "anion": "CC(=O)[N-]C1CCN(Br)CC1", "electron_affinity_kcal_per_mol": 69.4}
{"radical": "CC(=O)[N]C1CCN(C(F)(F)F)CC1", "anion": "CC(=O)[N-]C1CCN(C(F)(F)F)CC1", "electron_affinity_kcal_per_mol": 69.6}